## Electron affinities of radicals (computed, isolated molecules, 298.15 K, ±0.5 kcal/mol)

radical: anion; electron affinity (kcal/mol)
CCC(C)(C)B([O])O: CCC(C)(C)B([O-])O; 70.2
[CH2]C(=O)N(C)CCC#N: [CH2-]C(=O)N(C)CCC#N; 44.1
CC(=O)N(C)C[CH]C#N: CC(=O)N(C)C[CH-]C#N; 45.8
[CH2]S(=O)(=O)c1cccc(C(=O)CCl)c1: [CH2-]S(=O)(=O)c1cccc(C(=O)CCl)c1; 62.7
CS(=O)(=O)c1cccc(C(=O)[CH]Cl)c1: CS(=O)(=O)c1cccc(C(=O)[CH-]Cl)c1; 61.2
C[Si](C)(C)[N]C(=O)NN: C[Si](C)(C)[N-]C(=O)NN; 71.8
C[Si](C)(C)NC(=O)[N]N: C[Si](C)(C)NC(=O)[N-]N; 37.3
C[Si](C)(C)NC(=O)N[NH]: C[Si](C)(C)NC(=O)N[NH-]; 25.7
[CH2]C(=O)N=Cc1ccc([N+](=O)[O-])cc1: [CH2-]C(=O)N=Cc1ccc([N+](=O)[O-])cc1; 60.2
O=C([N]c1nnnc2ccccc12)C12CCCCCC1COCN2: O=C([N-]c1nnnc2ccccc12)C12CCCCCC1COCN2; 88.6
O=C(Nc1nnnc2ccccc12)C12CCCCCC1COC[N]2: O=C(Nc1nnnc2ccccc12)C12CCCCCC1COC[N-]2; 52.3
[C]#CCC=CCC#CC: [C-]#CCC=CCC#CC; 68.5
NCC[N]S(=O)(=O)CC(N)=O: NCC[N-]S(=O)(=O)CC(N)=O; 82.4
NCCNS(=O)(=O)[CH]C(N)=O: NCCNS(=O)(=O)[CH-]C(N)=O; 66.4
[NH]C(=O)CS(=O)(=O)NCCN: [NH-]C(=O)CS(=O)(=O)NCCN; 84.8